# Bonds broken and formed (calculated, gas phase, 298.15 K, bond dissociation enthalpies in kcal/mol, from a machine-learned potential, ±0.5 kcal/mol)

CC#CC(C)=C=O + hydrogen peroxide, OO -> CC#CO + CC(O)=C=O; broken C-C in CC#CC(C)=C=O 125.2, O-O in hydrogen peroxide, OO 50.1; formed C-O in CC#CO 120.5, C-O in CC(O)=C=O 86.8; ΔH 175.3 - 207.3 = -32.0 kcal/mol

CC#CCC=C=O + chlorine, ClCl -> CC#CC(Cl)C=C=O + hydrogen chloride, Cl; broken C-H in CC#CCC=C=O 79.5, Cl-Cl in chlorine, ClCl 57.8; formed C-Cl in CC#CC(Cl)C=C=O 62.4, H-Cl in hydrogen chloride, Cl 103.0; ΔH 137.3 - 165.4 = -28.1 kcal/mol